Tautomers, computed (isolated molecules, 298.15 K, ±2 kJ/mol)

tautomer A: tautomer B; ΔH (A to B) (kJ/mol); ΔG (A to B) (kJ/mol)
CC(=O)OCNC(=O)OCN(C)C: C=C(O)OCNC(=O)OCN(C)C; 113.6; 117.2
CC(=O)OCNC(=O)OCN(C)C: CC(=O)OCN=C(O)OCN(C)C; 94.6; 93.0
CC(=O)OCNC(=O)OCN(C)C: C=C(O)OCN=C(O)OCN(C)C; 196.3; 199.5